# Proton affinities (computed, isolated molecules, 298.15 K, from a machine-learned potential, ±3 kJ/mol)

## C=CCOC(=O)C(C)O

ion formed,atom,proton affinity (kJ/mol)
C=CCOC(=[OH+])C(C)O,O,854
C=CC[OH+]C(=O)C(C)O,O,781

## OC(c1ccc(C(F)F)[nH]1)C1CCCCSC1

ion formed,atom,proton affinity (kJ/mol)
OC(c1ccc(C(F)F)[nH]1)C1CCCC[SH+]C1,S,873
[OH2+]C(c1ccc(C(F)F)[nH]1)C1CCCCSC1,O,850

## CC(C)(C)CC(N)(O)c1ccc(C#N)cc1

ion formed,atom,proton affinity (kJ/mol)
CC(C)(C)CC([NH3+])(O)c1ccc(C#N)cc1,N,905
CC(C)(C)CC(N)(O)c1ccc(C#[NH+])cc1,N,833

## CSCOC(=O)c1cccc(OC(C)=O)c1

ion formed,atom,proton affinity (kJ/mol)
CSCOC(=[OH+])c1cccc(OC(C)=O)c1,O,869
C[SH+]COC(=O)c1cccc(OC(C)=O)c1,S,840
CSCOC(=O)c1cccc(OC(C)=[OH+])c1,O,833

## O=C1CCCCC1C(F)(F)F

ion formed,atom,proton affinity (kJ/mol)
[OH+]=C1CCCCC1C(F)(F)F,O,812

## C#CC=CB(O)O

ion formed,atom,proton affinity (kJ/mol)
C#CC=CB(O)[OH2+],O,765

## C=Cc1cccc(S(=O)(=O)NCS(C)(=O)=O)c1

ion formed,atom,proton affinity (kJ/mol)
C=Cc1cccc(S(=O)(=[OH+])NCS(C)(=O)=O)c1,O,856
C=Cc1cccc(S(=O)(=O)NCS(C)(=O)=[OH+])c1,O,851